# Acidities of NC(=O)C1C=CC=C1 (computed, isolated molecules, 298.15 K, ±0.02 eV)

{"ion_formed": "NC(=O)[c-]1cccc1", "atom": "C", "deprotonation_enthalpy_ev": 14.553}
{"ion_formed": "[NH-]C(=O)C1C=CC=C1", "atom": "N", "deprotonation_enthalpy_ev": 15.495}